**Vibrations (calculated, isolated molecules, harmonic)**

**CC[C@@](O)(OC)[Si](C)(C)C, C7H18O2Si**

Vibrational wavenumbers, cm⁻¹: 50, 110, 115, 126, 136, 159, 168, 177, 186, 188, 212, 220, 225, 231, 277, 319, 345, 382, 395, 468, 538, 630, 674, 682, 699, 704, 760, 769, 784, 860, 865, 868, 923, 949, 1023, 1070, 1101, 1115, 1180, 1188, 1226, 1282, 1287, 1293, 1301, 1352, 1370, 1419, 1457, 1462, 1464, 1465, 1469, 1475, 1482, 1494, 1506, 1510, 1515, 1526, 3024, 3026, 3028, 3033, 3045, 3047, 3087, 3100, 3106, 3109, 3111, 3113, 3114, 3118, 3124, 3131, 3141, 3815
Zero-point energy: 6.602 eV
Entropy at 298.15 K (vibrations below 60 cm^-1 counted as 60): 497.9 J/(mol K)
Rotational constants (GHz): 1.359, 0.905, 0.806

**C=CCCNC(=O)CCF, C7H12FNO**

Vibrational wavenumbers, cm⁻¹: 32, 42, 60, 97, 102, 138, 227, 256, 332, 396, 426, 451, 467, 529, 627, 669, 714, 826, 884, 889, 916, 952, 984, 1019, 1025, 1034, 1055, 1090, 1132, 1165, 1212, 1257, 1272, 1278, 1295, 1326, 1361, 1386, 1404, 1421, 1459, 1472, 1485, 1493, 1516, 1561, 1689, 1751, 3044, 3060, 3062, 3077, 3099, 3114, 3136, 3139, 3141, 3146, 3235, 3629
Zero-point energy: 5.087 eV
Entropy at 298.15 K (vibrations below 60 cm^-1 counted as 60): 441.5 J/(mol K)
Rotational constants (GHz): 1.733, 0.937, 0.698

**C[Si](C)(C)/C=C/c1nncc2csnc12, C10H13N3SSi**

Vibrational wavenumbers, cm⁻¹: 19, 49, 64, 81, 140, 153, 162, 170, 175, 178, 179, 196, 214, 258, 292, 312, 321, 449, 487, 520, 566, 573, 585, 615, 647, 678, 703, 703, 742, 752, 766, 774, 802, 804, 853, 856, 868, 870, 884, 891, 923, 931, 1008, 1039, 1103, 1170, 1236, 1287, 1288, 1295, 1300, 1334, 1345, 1385, 1431, 1458, 1460, 1462, 1470, 1470, 1472, 1479, 1525, 1605, 1642, 3027, 3027, 3028, 3108, 3110, 3111, 3113, 3114, 3115, 3149, 3159, 3180, 3248
Zero-point energy: 5.763 eV
Entropy at 298.15 K (vibrations below 60 cm^-1 counted as 60): 538.1 J/(mol K)
Rotational constants (GHz): 0.860, 0.251, 0.207

**OB(O)CCCCc1ccccc1, C10H15BO2**

Vibrational wavenumbers, cm⁻¹: 24, 29, 39, 76, 98, 109, 178, 225, 271, 348, 361, 412, 440, 465, 496, 507, 544, 578, 619, 629, 712, 732, 762, 773, 796, 844, 860, 886, 928, 987, 989, 1005, 1019, 1024, 1036, 1037, 1050, 1068, 1081, 1099, 1140, 1173, 1196, 1198, 1233, 1246, 1289, 1323, 1340, 1345, 1358, 1373, 1386, 1400, 1441, 1459, 1486, 1488, 1496, 1507, 1533, 1632, 1654, 2998, 3017, 3024, 3031, 3035, 3062, 3072, 3083, 3166, 3168, 3185, 3194, 3206, 3854, 3877
Zero-point energy: 6.497 eV
Entropy at 298.15 K (vibrations below 60 cm^-1 counted as 60): 480.3 J/(mol K)
Rotational constants (GHz): 1.384, 0.342, 0.307

**CO[C@@H]1[C@@H](C(=O)Nc2cnoc2)NCO[C@@H]1Cl, C9H12ClN3O4**

Vibrational wavenumbers, cm⁻¹: 25, 41, 50, 84, 88, 96, 157, 165, 180, 220, 250, 255, 284, 334, 360, 364, 400, 440, 490, 512, 524, 572, 604, 637, 655, 686, 725, 746, 801, 830, 859, 873, 916, 916, 927, 976, 986, 1007, 1033, 1071, 1115, 1136, 1146, 1159, 1180, 1185, 1209, 1221, 1231, 1244, 1264, 1291, 1300, 1320, 1350, 1361, 1379, 1399, 1410, 1422, 1483, 1484, 1502, 1507, 1515, 1521, 1595, 1676, 1751, 2978, 3016, 3053, 3072, 3086, 3129, 3151, 3166, 3246, 3319, 3539, 3614
Zero-point energy: 6.129 eV
Entropy at 298.15 K (vibrations below 60 cm^-1 counted as 60): 530.2 J/(mol K)
Rotational constants (GHz): 0.923, 0.221, 0.193

**C[C@@H](c1cc(F)c(C(=O)O)cn1)c1nc(C#N)oc1C(N)(F)F, C13H9F3N4O3**

Vibrational wavenumbers, cm⁻¹: 20, 26, 29, 38, 84, 88, 108, 117, 144, 157, 163, 201, 223, 243, 251, 273, 283, 289, 332, 346, 376, 406, 421, 440, 452, 488, 513, 536, 557, 560, 582, 588, 596, 613, 646, 662, 695, 730, 731, 740, 765, 786, 797, 813, 851, 897, 960, 978, 990, 1007, 1031, 1052, 1074, 1091, 1103, 1139, 1183, 1204, 1214, 1264, 1297, 1300, 1311, 1314, 1329, 1359, 1370, 1393, 1417, 1433, 1450, 1504, 1518, 1522, 1572, 1621, 1654, 1664, 1672, 1815, 2301, 3052, 3090, 3132, 3141, 3209, 3233, 3424, 3600, 3778
Zero-point energy: 5.977 eV
Entropy at 298.15 K (vibrations below 60 cm^-1 counted as 60): 611.1 J/(mol K)
Rotational constants (GHz): 0.382, 0.148, 0.132